Heats of reaction (computed, isolated molecules, 298.15 K, ±0.5 kcal/mol):

reaction	heat of reaction (kcal/mol)	ΔG (kcal/mol)	log10 K
BrCCBr + Cl → ClCCBr + Br	2.4	2.0	-1.4
BrCCC1CCC1 + [H][H] → CCCCCCBr	-33.6	-26.8	19.7
C#CC(Br)CCl + ClCl → C#CC(Br)C(Cl)Cl + Cl	-24.3	-23.5	17.3
C#CC(Br)CO + C → C#C + CC(Br)CO	2.7	2.8	-2.1
C#CCC(Br)CN + N → C#CCC(N)CN + Br	3.8	4.5	-3.3
C=C(C)C(Br)CCC + Br → CCCC(Br)C(C)CBr	-15.4	-4.3	3.1